## Computed electron affinities of radicals (isolated molecules, 298.15 K, ±0.03 eV)

radical,anion,electron affinity (eV)
OB(O)N[N]c1sccc1NCc1cccc(COC2CCC2)c1,OB(O)N[N-]c1sccc1NCc1cccc(COC2CCC2)c1,1.308
OB(O)[N]Nc1sccc1NCc1cccc(COC2CCC2)c1,OB(O)[N-]Nc1sccc1NCc1cccc(COC2CCC2)c1,1.679
OB(O)NNc1sccc1[N]Cc1cccc(COC2CCC2)c1,OB(O)NNc1sccc1[N-]Cc1cccc(COC2CCC2)c1,1.906
[O]B(O)NNc1sccc1NCc1cccc(COC2CCC2)c1,[O-]B(O)NNc1sccc1NCc1cccc(COC2CCC2)c1,3.733